Bonds broken and formed (computed, gas phase, 298.15 K, bond dissociation enthalpies in kJ/mol, ±2 kJ/mol)

CC1CC(=O)N(C)C1 + hydrogen fluoride, F -> fluoromethane, CF + CN1CCCC1=O: ΔH 67 kJ/mol
  broken: C-C in CC1CC(=O)N(C)C1 368, F-H in hydrogen fluoride, F 570
  formed: C-F in fluoromethane, CF 461, C-H in CN1CCCC1=O 410

N#Cc1cc(N)[nH]n1 + hydrogen, [H][H] -> N#Cc1cc[nH]n1 + ammonia, N: ΔH -57 kJ/mol
  broken: C-N in N#Cc1cc(N)[nH]n1 461, H-H in hydrogen, [H][H] 435
  formed: C-H in N#Cc1cc[nH]n1 504, N-H in ammonia, N 449